Geometry, computed (gas phase, Å, at the energy minimum)

23
C8H13NO
H -0.043 -1.559 -1.127
H 1.790 2.714 -0.503
H -0.820 0.803 0.691
C -0.797 -0.913 -0.675
C 1.799 1.305 1.209
C -0.150 0.115 0.178
C 2.428 2.367 0.327
H -2.323 0.454 -1.433
H -2.478 -1.204 0.688
C -1.936 -1.773 -0.069
H 0.989 1.845 1.726
C -2.655 -1.708 -1.433
H 3.487 1.462 2.327
H -2.371 -2.545 -2.068
H 1.857 -0.444 -0.119
C -1.813 -0.455 -1.754
H -1.671 -2.746 0.338
H -3.737 -1.610 -1.435
N 2.806 0.752 2.089
O 3.524 2.830 0.516
H 2.395 0.385 2.933
H -1.444 -0.318 -2.768
C 1.166 0.241 0.360
SMILES: N[C@@H](C=O)/C=C/C1CCC1